Computed binding of pairs of molecules (isolated molecules, best geometry found, against the relaxed molecules far apart, ±0.004 eV)

pair,energy gained on contact (eV)
C[N+](C)(C)C (tetramethylammonium) with OO (hydrogen peroxide),0.461